Calculated positions (Å), relaxed molecules. Atoms in the order of the SMILES, hydrogens last

NC(=O)c1cccc(N)c1

N1: at (-0.075, 2.177, -2.295)
C2: at (-0.875, 1.471, -1.441)
O3: at (-2.078, 1.643, -1.395)
C4: at (-0.183, 0.458, -0.585)
C5: at (1.065, -0.075, -0.908)
C6: at (1.632, -1.025, -0.065)
C7: at (0.976, -1.433, 1.087)
C8: at (-0.278, -0.905, 1.411)
N9: at (-0.915, -1.270, 2.595)
C10: at (-0.850, 0.040, 0.562)
H11: at (-0.517, 2.943, -2.772)
H12: at (0.907, 2.249, -2.109)
H13: at (1.570, 0.206, -1.820)
H14: at (2.592, -1.457, -0.311)
H15: at (1.431, -2.166, 1.741)
H16: at (-1.913, -1.136, 2.588)
H17: at (-0.667, -2.182, 2.940)
H18: at (-1.822, 0.464, 0.775)

Angles: N1–C2–O3 122°, N1–C2–C4 116°, O3–C2–C4 122°, C2–C4–C5 123°, C2–C4–C10 117°, C5–C4–C10 120°, C4–C5–C6 119°, C5–C6–C7 121°, C6–C7–C8 120°, C7–C8–N9 121°, C7–C8–C10 119°, N9–C8–C10 121°, C4–C10–C8 121°

CCc1ccc(P(C)C)cc1

C1: at (2.221, 0.258, -3.322)
C2: at (1.984, -0.968, -2.444)
C3: at (1.223, -0.621, -1.194)
C4: at (1.888, -0.236, -0.034)
C5: at (1.180, 0.131, 1.107)
C6: at (-0.216, 0.124, 1.119)
P7: at (-1.073, 0.607, 2.663)
C8: at (-2.220, -0.816, 2.865)
C9: at (-2.267, 1.843, 2.009)
C10: at (-0.881, -0.262, -0.048)
C11: at (-0.174, -0.627, -1.185)
H12: at (2.777, -0.004, -4.221)
H13: at (2.784, 1.016, -2.779)
H14: at (1.273, 0.703, -3.625)
H15: at (1.430, -1.720, -3.008)
H16: at (2.942, -1.414, -2.172)
H17: at (2.971, -0.226, -0.019)
H18: at (1.713, 0.424, 2.002)
H19: at (-1.647, -1.712, 3.099)
H20: at (-2.819, -1.000, 1.973)
H21: at (-2.890, -0.612, 3.702)
H22: at (-1.724, 2.725, 1.671)
H23: at (-2.862, 1.455, 1.183)
H24: at (-2.938, 2.145, 2.813)
H25: at (-1.964, -0.284, -0.074)
H26: at (-0.709, -0.928, -2.078)

Angles: C1–C2–C3 112°, C2–C3–C4 121°, C2–C3–C11 121°, C4–C3–C11 118°, C3–C4–C5 121°, C4–C5–C6 121°, C5–C6–P7 118°, C5–C6–C10 118°, P7–C6–C10 124°, C6–P7–C8 100°, C6–P7–C9 100°, C8–P7–C9 99°, C6–C10–C11 121°, C3–C11–C10 121°

C=C[C@H](OC=N)C(=C)C

C1: at (-2.530, -0.670, -0.765)
C2: at (-1.629, 0.306, -0.737)
C3: at (-0.151, 0.132, -0.562)
O4: at (0.122, -1.274, -0.426)
C5: at (1.316, -1.696, -0.866)
N6: at (2.173, -0.948, -1.420)
C7: at (0.360, 0.874, 0.650)
C8: at (1.243, 1.862, 0.500)
C9: at (-0.182, 0.449, 1.981)
H10: at (-3.578, -0.445, -0.899)
H11: at (-2.241, -1.705, -0.660)
H12: at (-1.939, 1.341, -0.837)
H13: at (0.372, 0.501, -1.445)
H14: at (1.416, -2.762, -0.675)
H15: at (2.986, -1.496, -1.677)
H16: at (1.636, 2.114, -0.475)
H17: at (1.600, 2.427, 1.350)
H18: at (0.245, 1.051, 2.780)
H19: at (0.050, -0.599, 2.171)
H20: at (-1.268, 0.542, 2.009)

Angles: C1–C2–C3 126°, C2–C3–O4 108°, C2–C3–C7 112°, O4–C3–C7 110°, C3–O4–C5 116°, O4–C5–N6 124°, C3–C7–C8 120°, C3–C7–C9 117°, C8–C7–C9 123°

C3 [C@H]: H13, O4, C7 anticlockwise seen from C2

CC#C/C=C/C=N\c1ccc(Cl)cc1

C1: at (4.525, 0.511, 2.418)
C2: at (3.740, 0.256, 1.216)
C3: at (3.075, 0.044, 0.228)
C4: at (2.315, -0.205, -0.944)
C5: at (0.968, -0.210, -0.979)
C6: at (0.264, -0.474, -2.225)
N7: at (-1.002, -0.510, -2.405)
C8: at (-1.855, -0.275, -1.304)
C9: at (-2.311, -1.341, -0.530)
C10: at (-3.193, -1.120, 0.521)
C11: at (-3.624, 0.173, 0.789)
Cl12: at (-4.725, 0.453, 2.098)
C13: at (-3.189, 1.242, 0.019)
C14: at (-2.308, 1.015, -1.031)
H15: at (5.498, 0.926, 2.161)
H16: at (4.010, 1.213, 3.069)
H17: at (4.684, -0.414, 2.971)
H18: at (2.867, -0.400, -1.858)
H19: at (0.395, -0.018, -0.082)
H20: at (0.884, -0.661, -3.099)
H21: at (-1.973, -2.342, -0.755)
H22: at (-3.544, -1.940, 1.127)
H23: at (-3.538, 2.240, 0.240)
H24: at (-1.966, 1.837, -1.644)

Angles: C1–C2–C3 179°, C2–C3–C4 179°, C3–C4–C5 124°, C4–C5–C6 120°, C5–C6–N7 127°, C6–N7–C8 119°, N7–C8–C9 120°, N7–C8–C14 120°, C9–C8–C14 120°, C8–C9–C10 120°, C9–C10–C11 119°, C10–C11–Cl12 120°, C10–C11–C13 121°, Cl12–C11–C13 120°, C11–C13–C14 119°, C8–C14–C13 120°

C4=C5 E: C3 and C6 on opposite sides
C6=N7 Z: C5 and C8 on the same side